## Computed torsional profiles (isolated molecules, the rest relaxed at each angle, atoms numbered as in the SMILES, hydrogens last, ±0.1 kcal/mol)

### C#C/C=C/C=C=O

C3-C4-C5-C6 angle (degrees): torsional energy (kcal/mol)
0: 1.6
15: 1.7
30: 2.0
45: 2.7
60: 3.8
75: 5.0
90: 6.0
105: 6.2
120: 5.0
135: 3.2
150: 1.5
165: 0.4
180: 0.0
195: 0.4
210: 1.5
225: 3.2
240: 5.0
255: 6.2
270: 6.0
285: 5.0
300: 3.8
315: 2.7
330: 2.0
345: 1.7

### O=C1[C@@H](CCl)CC[C@@H]1C1CC1

C7-C8-C9-C10 angle (degrees): torsional energy (kcal/mol)
0: 1.8
15: 0.6
30: 0.2
45: 0.4
60: 0.9
75: 1.5
90: 2.1
105: 2.2
120: 1.6
135: 0.6
150: 0.0
165: 0.1
180: 0.9
195: 2.1
210: 2.9
225: 2.8
240: 1.8
255: 0.7
270: 0.2
285: 0.4
300: 1.4
315: 2.7
330: 3.5
345: 3.1

### CN(C)c1nccc(C(F)F)n1

C7-C8-C9-F10 angle (degrees): torsional energy (kcal/mol)
0: 0.4
15: 0.1
30: 0.1
45: 0.1
60: 0.1
75: 0.1
90: 0.0
105: 0.1
120: 0.4
135: 0.8
150: 1.5
165: 2.1
180: 2.5
195: 2.1
210: 1.5
225: 0.8
240: 0.4
255: 0.1
270: 0.0
285: 0.1
300: 0.1
315: 0.1
330: 0.1
345: 0.1

### ClC/C=C/c1ccncc1

Cl1-C2-C3-C4 angle (degrees): torsional energy (kcal/mol)
0: 0.6
15: 0.8
30: 1.5
45: 2.3
60: 2.5
75: 1.9
90: 0.9
105: 0.2
120: 0.0
135: 0.4
150: 1.2
165: 2.2
180: 2.7
195: 2.2
210: 1.2
225: 0.4
240: 0.0
255: 0.2
270: 0.9
285: 1.9
300: 2.5
315: 2.3
330: 1.5
345: 0.8

### O=[N+]([O-])/C=C/c1cccs1

C4-C5-C6-C7 angle (degrees): torsional energy (kcal/mol)
0: 1.1
15: 1.2
30: 1.7
45: 2.5
60: 3.8
75: 5.0
90: 5.7
105: 5.3
120: 3.9
135: 2.3
150: 1.0
165: 0.3
180: 0.0
195: 0.3
210: 1.0
225: 2.3
240: 3.9
255: 5.3
270: 5.7
285: 5.0
300: 3.8
315: 2.5
330: 1.7
345: 1.2

### COCCl

C1-O2-C3-Cl4 angle (degrees): torsional energy (kcal/mol)
0: 7.1
15: 6.3
30: 4.3
45: 1.9
60: 0.3
75: 0.0
90: 1.0
105: 2.6
120: 4.0
135: 4.7
150: 4.7
165: 4.3
180: 4.2
195: 4.3
210: 4.7
225: 4.7
240: 4.0
255: 2.6
270: 1.0
285: 0.0
300: 0.3
315: 1.9
330: 4.3
345: 6.3